## Enthalpies of homolysis of CC(=O)OCC=CC(=O)CC(=O)O, computed (gas phase, 298.15 K, from a machine-learned potential, ±2 kJ/mol)

bond	radicals formed	enthalpy of homolysis (kJ/mol)
C-C	methyl radical ([CH3]) + O=[C]OCC=CC(=O)CC(=O)O	399.7
C-O	acetyl radical (C[C]=O) + [O]CC=CC(=O)CC(=O)O	418.3
C-O	CC([O])=O + [CH2]C=CC(=O)CC(=O)O	296.7
C-C	[CH2]OC(C)=O + [CH]=CC(=O)CC(=O)O	422.6
C-C	[CH]=CCOC(C)=O + O=[C]CC(=O)O	411.3
C-C	CC(=O)OCC=C[C]=O + [CH2]C(=O)O	328.0
C-C	[CH2]C(=O)C=CCOC(C)=O + O=[C]O	359.4
C-O	CC(=O)OCC=CC(=O)C[C]=O + hydroxyl radical ([OH])	460.0
C-H	[CH2]C(=O)OCC=CC(=O)CC(=O)O + hydrogen atom ([H])	415.3
C-H	CC(=O)O[CH]C=CC(=O)CC(=O)O + hydrogen atom ([H])	330.6
C-H	CC(=O)OC[C]=CC(=O)CC(=O)O + hydrogen atom ([H])	461.1
C-H	CC(=O)OCC=[C]C(=O)CC(=O)O + hydrogen atom ([H])	455.7
C-H	CC(=O)OCC=CC(=O)[CH]C(=O)O + hydrogen atom ([H])	379.9
O-H	CC(=O)OCC=CC(=O)CC([O])=O + hydrogen atom ([H])	464.7